## Effects of one substituent (calculated, isolated molecules, 298.15 K, ±0.6 kcal/mol)

### Bond dissociation enthalpy

substituent	molecule	product	bond dissociation enthalpy (kcal/mol)
benzyl	CCc1ccncc1Cc1ccccc1	CCc1[c]cncc1Cc1ccccc1 + [H]	112.7
hydroxymethyl	CCc1ccncc1CO	CCc1[c]cncc1CO + [H]	112.9
acetyl	CCc1ccncc1C(C)=O	CCc1[c]cncc1C(C)=O + [H]	113.1
isopropyl	CCc1ccncc1C(C)C	CCc1[c]cncc1C(C)C + [H]	112.5
cyano	CCc1ccncc1C#N	CCc1[c]cncc1C#N + [H]	113.7
aminomethyl	CCc1ccncc1CN	CCc1[c]cncc1CN + [H]	112.8
methylsulfonyl	CCc1ccncc1S(C)(=O)=O	CCc1[c]cncc1S(C)(=O)=O + [H]	113.4
chloro	CCc1ccncc1Cl	CCc1[c]cncc1Cl + [H]	112.9
ethyl	CCc1ccncc1CC	CCc1[c]cncc1CC + [H]	112.7
tert-butyl	CCc1ccncc1C(C)(C)C	CCc1[c]cncc1C(C)(C)C + [H]	112.1
fluoro	CCc1ccncc1F	CCc1[c]cncc1F + [H]	113.0
vinyl	C=Cc1cnccc1CC	C=Cc1cnc[c]c1CC + [H]	112.9
trifluoromethyl	CCc1ccncc1C(F)(F)F	CCc1[c]cncc1C(F)(F)F + [H]	113.5
acetamido	CCc1ccncc1NC(C)=O	CCc1[c]cncc1NC(C)=O + [H]	112.5
nitro	CCc1ccncc1[N+](=O)[O-]	CCc1[c]cncc1[N+](=O)[O-] + [H]	113.6
dimethylamino	CCc1ccncc1N(C)C	CCc1[c]cncc1N(C)C + [H]	111.7
amino	CCc1ccncc1N	CCc1[c]cncc1N + [H]	112.3
methylthio	CCc1ccncc1SC	CCc1[c]cncc1SC + [H]	112.6
formyl	CCc1ccncc1C=O	CCc1[c]cncc1C=O + [H]	113.4
methyl	CCc1ccncc1C	CCc1[c]cncc1C + [H]	112.4

substituent	molecule	product	bond dissociation enthalpy (kcal/mol)
acetyl	CC(=O)c1ccc2cc(N(C)C)oc2c1	CC(=O)c1[c]cc2cc(N(C)C)oc2c1 + [H]	112.1
phenyl	CN(C)c1cc2ccc(-c3ccccc3)cc2o1	CN(C)c1cc2c[c]c(-c3ccccc3)cc2o1 + [H]	112.7
amino	CN(C)c1cc2ccc(N)cc2o1	CN(C)c1cc2c[c]c(N)cc2o1 + [H]	113.5
formyl	CN(C)c1cc2ccc(C=O)cc2o1	CN(C)c1cc2c[c]c(C=O)cc2o1 + [H]	113.6
tert-butyl	CN(C)c1cc2ccc(C(C)(C)C)cc2o1	CN(C)c1cc2c[c]c(C(C)(C)C)cc2o1 + [H]	111.6
cyclopropyl	CN(C)c1cc2ccc(C3CC3)cc2o1	CN(C)c1cc2c[c]c(C3CC3)cc2o1 + [H]	112.4
acetoxy	CC(=O)Oc1ccc2cc(N(C)C)oc2c1	CC(=O)Oc1[c]cc2cc(N(C)C)oc2c1 + [H]	114.4
methyl	Cc1ccc2cc(N(C)C)oc2c1	Cc1[c]cc2cc(N(C)C)oc2c1 + [H]	112.8
acetamido	CC(=O)Nc1ccc2cc(N(C)C)oc2c1	CC(=O)Nc1[c]cc2cc(N(C)C)oc2c1 + [H]	113.2
chloro	CN(C)c1cc2ccc(Cl)cc2o1	CN(C)c1cc2c[c]c(Cl)cc2o1 + [H]	114.6
ethyl	CCc1ccc2cc(N(C)C)oc2c1	CCc1[c]cc2cc(N(C)C)oc2c1 + [H]	112.8
trifluoromethyl	CN(C)c1cc2ccc(C(F)(F)F)cc2o1	CN(C)c1cc2c[c]c(C(F)(F)F)cc2o1 + [H]	114.3
bromo	CN(C)c1cc2ccc(Br)cc2o1	CN(C)c1cc2c[c]c(Br)cc2o1 + [H]	114.2
aminomethyl	CN(C)c1cc2ccc(CN)cc2o1	CN(C)c1cc2c[c]c(CN)cc2o1 + [H]	112.7
H	CN(C)c1cc2ccccc2o1	CN(C)c1cc2c[c]ccc2o1 + [H]	112.9
vinyl	C=Cc1ccc2cc(N(C)C)oc2c1	C=Cc1[c]cc2cc(N(C)C)oc2c1 + [H]	112.5
dimethylamino	CN(C)c1ccc2cc(N(C)C)oc2c1	CN(C)c1[c]cc2cc(N(C)C)oc2c1 + [H]	111.6
cyano	CN(C)c1cc2ccc(C#N)cc2o1	CN(C)c1cc2c[c]c(C#N)cc2o1 + [H]	114.6
mercapto	CN(C)c1cc2ccc(S)cc2o1	CN(C)c1cc2c[c]c(S)cc2o1 + [H]	113.1
hydroxymethyl	CN(C)c1cc2ccc(CO)cc2o1	CN(C)c1cc2c[c]c(CO)cc2o1 + [H]	113.6

### Proton affinity

substituent	molecule	product	proton affinity (kcal/mol)
vinyl	C=Cc1ccc(C(C)C)nn1	C=Cc1ccc(C(C)C)[nH+]n1	229.4
bromo	CC(C)c1ccc(Br)nn1	CC(C)c1ccc(Br)n[nH+]1	221.9
acetyl	CC(=O)c1ccc(C(C)C)nn1	CC(=O)c1ccc(C(C)C)[nH+]n1	222.6
cyano	CC(C)c1ccc(C#N)nn1	CC(C)c1ccc(C#N)n[nH+]1	214.0
nitro	CC(C)c1ccc([N+](=O)[O-])nn1	CC(C)c1ccc([N+](=O)[O-])n[nH+]1	212.7
carboxy	CC(C)c1ccc(C(=O)O)nn1	CC(C)c1ccc(C(=O)O)n[nH+]1	218.3
benzyl	CC(C)c1ccc(Cc2ccccc2)nn1	CC(C)c1ccc(Cc2ccccc2)n[nH+]1	231.5
dimethylamino	CC(C)c1ccc(N(C)C)nn1	CC(C)c1ccc(N(C)C)n[nH+]1	238.0
tert-butyl	CC(C)c1ccc(C(C)(C)C)nn1	CC(C)c1ccc(C(C)(C)C)n[nH+]1	231.8
methylsulfonyl	CC(C)c1ccc(S(C)(=O)=O)nn1	CC(C)c1ccc(S(C)(=O)=O)n[nH+]1	217.7
hydroxy	CC(C)c1ccc(O)nn1	CC(C)c1ccc(O)n[nH+]1	225.9
fluoro	CC(C)c1ccc(F)nn1	CC(C)c1ccc(F)n[nH+]1	220.0
ethyl	CCc1ccc(C(C)C)nn1	CCc1ccc(C(C)C)[nH+]n1	230.6
aminomethyl	CC(C)c1ccc(CN)nn1	CC(C)c1ccc(CN)n[nH+]1	231.8
hydroxymethyl	CC(C)c1ccc(CO)nn1	CC(C)c1ccc(CO)n[nH+]1	228.0
methyl	Cc1ccc(C(C)C)nn1	Cc1ccc(C(C)C)[nH+]n1	229.9
acetoxy	CC(=O)Oc1ccc(C(C)C)nn1	CC(=O)Oc1ccc(C(C)C)[nH+]n1	227.2
cyclopropyl	CC(C)c1ccc(C2CC2)nn1	CC(C)c1ccc(C2CC2)n[nH+]1	231.7
amino	CC(C)c1ccc(N)nn1	CC(C)c1ccc(N)n[nH+]1	233.4
carbamoyl	CC(C)c1ccc(C(N)=O)nn1	CC(C)c1ccc(C(N)=O)n[nH+]1	221.6